## Geometry, computed (gas phase, Å, at the energy minimum)

21
C6H10O4S
O 0.1082 -0.8922 -2.6928
C 0.0751 0.7959 0.5575
O -1.7986 -0.4981 -1.5873
H -0.6119 1.5109 1.0050
H 1.7278 2.2155 0.6695
H -2.0853 -1.9137 1.9696
H 2.2726 1.2575 -1.5778
C -0.6236 -0.2812 -1.7523
H -2.3006 -0.1550 2.1779
C 0.1654 0.7431 -0.9910
C -1.9278 -0.9355 1.5206
C 1.6988 0.6493 -0.8852
H 2.0277 -0.3843 -0.9362
H -0.4801 -1.5188 -3.1340
H -2.3697 -0.8840 0.5302
H -0.1397 1.7166 -1.3798
O 0.3186 -1.8027 0.5169
C 1.5874 1.1415 0.5743
H 2.1808 0.6318 1.3279
O 0.3541 -0.6302 2.7061
S -0.1792 -0.7665 1.3811
SMILES: CS(=O)(=O)[C@H]1CC[C@H]1C(=O)O